Enthalpies of homolysis of CN(C)c1cccc2cc([N+](=O)[O-])[nH]c12, calculated (isolated molecules, 298.15 K, ±3 kJ/mol):

bond	radicals formed	enthalpy of homolysis (kJ/mol)
C-N	[CH3] + C[N]c1cccc2cc([N+](=O)[O-])[nH]c12	275.2
C-N	C[N]C + O=[N+]([O-])c1cc2ccc[c]c2[nH]1	403.2
C-H	[CH2]N(C)c1cccc2cc([N+](=O)[O-])[nH]c12 + [H]	386.3
C-H	CN(C)c1[c]ccc2cc([N+](=O)[O-])[nH]c12 + [H]	472.5
C-H	CN(C)c1c[c]cc2cc([N+](=O)[O-])[nH]c12 + [H]	472.2
C-H	CN(C)c1cc[c]c2cc([N+](=O)[O-])[nH]c12 + [H]	478.3
C-H	CN(C)c1cccc2[c]c([N+](=O)[O-])[nH]c12 + [H]	509.6
N-H	CN(C)c1cccc2c1[N]C([N+](=O)[O-])=C2 + [H]	363.1
C-N	CN(C)c1cccc2c[c][nH]c12 + O=[N+][O-]	333.3